Isomers (computed, isolated molecules, 298.15 K)

C6H8N2S (±0.4 kcal/mol):

isomer	relative enthalpy (kcal/mol)
CSc1ncccc1N	0.0
Sc1cc(C2CC2)n[nH]1	32.7

C5H12N2O2S (±0.2 kcal/mol):

isomer	relative enthalpy (kcal/mol)
CS(=O)(=O)[C@@H]1CCN[C@H]1N	0.0
CS(=O)(=O)[C@@H]1CCN[C@@H]1N	1.9

C5H8N2O2 (±0.19 kcal/mol):

isomer	relative enthalpy (kcal/mol)
O/N=C/N1[C@@H]2CCO[C@@H]21	0.0
O/N=C\N1[C@@H]2CCO[C@@H]21	0.4

C5H8O3 (±0.18 kcal/mol):

isomer	relative enthalpy (kcal/mol)
C/C(=C/C(=O)O)CO	0.0
C/C(=C\C(=O)O)CO	1.3

C13H12BNO2 (±0.3 kcal/mol):

isomer	relative enthalpy (kcal/mol)
N#Cc1ccc(/C=C/C=C/C=C/B(O)O)cc1	0.0
N#Cc1ccc(/C=C/C=C/C=C\B(O)O)cc1	1.1
N#Cc1ccc(/C=C/C=C\C=C\B(O)O)cc1	1.5
N#Cc1ccc(/C=C/C=C\C=C/B(O)O)cc1	3.3

C11H10S2 (±0.6 kcal/mol):

isomer	relative enthalpy (kcal/mol)
c1cc2cc3c(cc2s1)CCCS3	0.0
c1cc2cc3c(cc2s1)CSCC3	0.9
CSc1cscc1-c1ccccc1	12.0
c1ccc(SCc2cccs2)cc1	14.9

C5H8BrNO (±0.18 kcal/mol):

isomer	relative enthalpy (kcal/mol)
OCC/C=C/C=N/Br	0.0
OCC/C=C/C=N\Br	0.8
OCC/C=C\C=N\Br	1.3
OCC/C=C\C=N/Br	2.3

C15H21NO5S (±0.3 kcal/mol):

isomer	relative enthalpy (kcal/mol)
COc1c(O)cccc1S(=O)(=O)[C@H]1CC[C@@H](NC(C)=O)CC1	0.0
COc1c(O)cccc1S(=O)(=O)[C@H]1CC[C@H](NC(C)=O)CC1	1.2